**Conformers, calculated (gas phase, atoms numbered as in the SMILES, hydrogens last, from a machine-learned potential, ±0.004 eV)**

C=C[P@@H]C[S@@](C)=O:

conformer: shape, relative energy (eV)
1: C1-C2-P3-C4 132°; C2-P3-C4-S5 70°; P3-C4-S5-C6 -175°, 0.000
2: C1-C2-P3-C4 46°; C2-P3-C4-S5 -99°; P3-C4-S5-C6 -65°, 0.028
3: C1-C2-P3-C4 130°; C2-P3-C4-S5 63°; P3-C4-S5-C6 82°, 0.030
4: C1-C2-P3-C4 116°; C2-P3-C4-S5 51°; P3-C4-S5-C6 -94°, 0.037
5: C1-C2-P3-C4 138°; C2-P3-C4-S5 -103°; P3-C4-S5-C6 66°, 0.062

16
C=C[P@@H]C[S@@](C)=O conformer 1, 0.000 eV
C 0.8731 0.7990 3.0568
C 0.8789 0.1864 1.8704
P -0.4463 -0.9895 1.4776
C -0.9548 -0.4152 -0.2133
S 0.2674 -0.7422 -1.4988
C -0.5913 0.1132 -2.8254
O 1.4708 0.0700 -1.1985
H 0.0948 0.6077 3.7848
H 1.6478 1.5026 3.3308
H 1.6510 0.3841 1.1378
H 0.3585 -2.0619 1.0228
H -1.8656 -0.9424 -0.5048
H -1.1548 0.6579 -0.1813
H -0.7233 1.1548 -2.5383
H -1.5484 -0.3696 -3.0145
H 0.0423 0.0450 -3.7060

16
C=C[P@@H]C[S@@](C)=O conformer 2, 0.028 eV
C -2.3299 1.0946 0.3275
C -1.3132 1.4372 1.1220
P 0.3136 0.6392 1.1572
C 0.7327 0.4957 -0.6498
S 0.4010 -1.1431 -1.3346
C 1.6107 -2.0572 -0.3764
O -0.9345 -1.5469 -0.8252
H -3.2854 1.5930 0.4165
H -2.2362 0.3032 -0.4046
H -1.4564 2.2022 1.8779
H 1.0600 1.8229 1.3497
H 1.7924 0.7082 -0.8033
H 0.1412 1.1890 -1.2478
H 2.6119 -1.7392 -0.6632
H 1.4649 -3.1041 -0.6296
H 1.4271 -1.8947 0.6836

16
C=C[P@@H]C[S@@](C)=O conformer 3, 0.030 eV
C 2.3335 2.3385 0.1479
C 1.2365 1.5912 0.2889
P 0.5356 0.7314 -1.1493
C 0.3526 -0.9708 -0.4450
S -0.7761 -1.1363 0.9595
C -2.2906 -1.2360 -0.0040
O -0.5692 -2.4895 1.5253
H 2.8128 2.4513 -0.8160
H 2.7779 2.8556 0.9875
H 0.7729 1.4865 1.2634
H -0.8081 1.1372 -0.9706
H 0.0582 -1.6870 -1.2137
H 1.3245 -1.2733 -0.0528
H -2.4325 -0.3323 -0.5925
H -3.1034 -1.3472 0.7087
H -2.2245 -2.1192 -0.6373

16
C=C[P@@H]C[S@@](C)=O conformer 4, 0.037 eV
C -0.3060 -2.5865 -0.0873
C 0.3511 -1.4754 -0.4311
P -0.2583 -0.4347 -1.7900
C -0.6803 1.1641 -0.9588
S 0.5900 1.9256 0.1148
C 0.0194 1.2131 1.6652
O 1.8941 1.2936 -0.2016
H 0.0467 -3.2282 0.7093
H -1.2126 -2.8838 -0.5992
H 1.2669 -1.1920 0.0736
H 0.9990 -0.0077 -2.2636
H -1.5993 1.0591 -0.3823
H -0.8684 1.8815 -1.7593
H -0.9525 1.6397 1.9086
H 0.7492 1.5007 2.4181
H -0.0390 0.1308 1.5837

C=C[P@@H]C[S@](C)=O:

1: C1-C2-P3-C4 122°; C2-P3-C4-S5 51°; P3-C4-S5-C6 168°, 0.000
2: C1-C2-P3-C4 -101°; C2-P3-C4-S5 51°; P3-C4-S5-C6 165°, 0.002
3: C1-C2-P3-C4 124°; C2-P3-C4-S5 70°; P3-C4-S5-C6 77°, 0.009
4: C1-C2-P3-C4 127°; C2-P3-C4-S5 168°; P3-C4-S5-C6 69°, 0.042
5: C1-C2-P3-C4 -108°; C2-P3-C4-S5 174°; P3-C4-S5-C6 71°, 0.054

16
C=C[P@@H]C[S@](C)=O conformer 1, 0.000 eV
C 2.4739 0.1735 -2.1596
C 1.6856 0.5939 -1.1672
P -0.0554 0.9977 -1.4955
C -0.9084 -0.1518 -0.3231
S -0.2826 -0.0769 1.3741
C -1.6208 -1.0217 2.1109
O -0.4514 1.3225 1.8331
H 2.0956 0.0712 -3.1685
H 3.5133 -0.0741 -1.9907
H 2.0901 0.6985 -0.1665
H -0.1549 2.1277 -0.6562
H -0.7961 -1.1787 -0.6751
H -1.9685 0.1105 -0.3014
H -1.4225 -1.0817 3.1779
H -1.6439 -2.0197 1.6764
H -2.5540 -0.4909 1.9312

16
C=C[P@@H]C[S@](C)=O conformer 2, 0.002 eV
C 0.0445 -2.7130 0.7453
C -0.1069 -2.2175 -0.4857
P 1.0523 -1.0726 -1.2836
C 0.1637 0.5346 -1.0595
S -0.3542 0.8251 0.6536
C -0.6936 2.5784 0.4539
O 0.8666 0.7302 1.4905
H 0.8492 -2.3833 1.3890
H -0.6402 -3.4523 1.1395
H -0.9312 -2.5647 -1.0998
H 1.9169 -0.9107 -0.1816
H -0.7279 0.5615 -1.6885
H 0.8383 1.3402 -1.3569
H -1.0269 2.9515 1.4189
H -1.4765 2.7141 -0.2907
H 0.2260 3.0784 0.1553

16
C=C[P@@H]C[S@](C)=O conformer 3, 0.009 eV
C 0.4275 -0.5114 -3.1637
C 0.4381 -0.6025 -1.8318
P 0.5778 0.9064 -0.8326
C -0.9399 0.7505 0.2247
S -0.9760 -0.5513 1.4941
C 0.0708 0.2819 2.6910
O -0.1952 -1.7087 0.9957
H 0.5096 0.4456 -3.6631
H 0.3384 -1.3911 -3.7872
H 0.3552 -1.5576 -1.3295
H 1.5059 0.4224 0.1164
H -1.1464 1.6928 0.7350
H -1.7770 0.5456 -0.4438
H 0.2068 -0.4169 3.5125
H 1.0322 0.5120 2.2364
H -0.4277 1.1821 3.0459

16
C=C[P@@H]C[S@](C)=O conformer 4, 0.042 eV
C -1.5255 -2.8048 -0.0116
C -0.6552 -2.0399 0.6514
P 0.4218 -0.8697 -0.2293
C -0.0197 0.6410 0.7644
S 1.0932 2.0281 0.4391
C 0.5601 2.3629 -1.2440
O 2.4607 1.4607 0.3504
H -1.6043 -2.7548 -1.0899
H -2.1736 -3.5013 0.5027
H -0.5938 -2.1122 1.7327
H 1.6162 -1.1460 0.4645
H -1.0362 0.9596 0.5273
H 0.0471 0.4522 1.8360
H 1.2092 3.1529 -1.6130
H 0.6733 1.4661 -1.8490
H -0.4734 2.7053 -1.2318

C/C=C/OOC:

1: C2-C3-O4-O5 0°; C3-O4-O5-C6 103°, 0.000
2: C2-C3-O4-O5 140°; C3-O4-O5-C6 -95°, 0.021

14
C/C=C/OOC conformer 1, 0.000 eV
C 0.8626 0.3633 -2.2146
C 0.0649 0.0776 -0.9804
C -0.2324 1.0295 -0.1018
O -0.9485 0.9197 1.0616
O -1.3711 -0.4471 1.2491
C -0.4959 -0.9790 2.2274
H 1.7773 -0.2294 -2.2391
H 1.1417 1.4144 -2.2712
H 0.2954 0.1170 -3.1125
H -0.2891 -0.9285 -0.8107
H 0.0728 2.0623 -0.2105
H -0.5805 -0.4265 3.1615
H 0.5347 -0.9693 1.8726
H -0.8320 -2.0040 2.3685

14
C/C=C/OOC conformer 2, 0.021 eV
C 0.5896 1.2764 -2.0771
C -0.0704 0.2174 -1.2548
C -0.6125 0.4598 -0.0644
O -1.3436 -0.5083 0.5746
O -0.9898 -0.4342 1.9904
C 0.0267 -1.3995 2.1799
H 0.0544 1.4398 -3.0124
H 1.6088 0.9891 -2.3350
H 0.6264 2.2226 -1.5402
H -0.1489 -0.7844 -1.6589
H -0.5839 1.4172 0.4404
H 0.2792 -1.3307 3.2361
H 0.9038 -1.1674 1.5744
H -0.3398 -2.3980 1.9470